## Bond dissociation enthalpy by substituent, calculated (isolated molecules, 298.15 K, machine-learned potential, ±0.6 kcal/mol)

substituent     molecule                       product                           bond dissociation enthalpy (kcal/mol)
methoxy         COCOC(=O)c1cccc(Cl)c1          COCO[C]=O + Clc1c[c]ccc1          106.0
aminomethyl     NCCOC(=O)c1cccc(Cl)c1          NCCO[C]=O + Clc1c[c]ccc1          107.1
methylthio      CSCOC(=O)c1cccc(Cl)c1          CSCO[C]=O + Clc1c[c]ccc1          107.1
vinyl           C=CCOC(=O)c1cccc(Cl)c1         C=CCO[C]=O + Clc1c[c]ccc1         107.2
H               COC(=O)c1cccc(Cl)c1            CO[C]=O + Clc1c[c]ccc1            107.4
acetyl          CC(=O)COC(=O)c1cccc(Cl)c1      CC(=O)CO[C]=O + Clc1c[c]ccc1      108.7
methylsulfonyl  CS(=O)(=O)COC(=O)c1cccc(Cl)c1  CS(=O)(=O)CO[C]=O + Clc1c[c]ccc1  108.8
formyl          O=CCOC(=O)c1cccc(Cl)c1         O=[C]OCC=O + Clc1c[c]ccc1         108.8